**Isomers, computed (gas phase, 298.15 K)**

**C6H14N2OS (±0.2 kcal/mol)**

| isomer | relative enthalpy (kcal/mol) |
| --- | --- |
| CO/C(CN(C)C)=N\CS | 3.5 |
| CO/C(CN(C)C)=N/CS | 0.0 |

**C6H13NO2 (±0.19 kcal/mol)**

| isomer | relative enthalpy (kcal/mol) |
| --- | --- |
| CN(C)[C@@H](O)/C=C/CO | 2.6 |
| CN(C)[C@@H](O)/C=C\CO | 0.0 |

**C15H17Cl (±0.3 kcal/mol)**

| isomer | relative enthalpy (kcal/mol) |
| --- | --- |
| C=C(C)[C@@H]1C=CCC[C@@H]1c1ccc(Cl)cc1 | 1.0 |
| C=C(C)[C@@H]1C=CCC[C@H]1c1ccc(Cl)cc1 | 0.0 |

**C10H20N2S (±0.2 kcal/mol)**

| isomer | relative enthalpy (kcal/mol) |
| --- | --- |
| CCC[C@@]1(S)CNC[C@@H]2CNC[C@@H]21 | 4.1 |
| CCC[C@@]1(S)CNC[C@@H]2CNC[C@H]21 | 2.0 |
| CCC[C@@]1(S)CNC[C@H]2CNC[C@@H]21 | 0.4 |
| CCC[C@@]1(S)CNC[C@H]2CNC[C@H]21 | 0.0 |

**C10H13ClN2O (±0.6 kcal/mol)**

| isomer | relative enthalpy (kcal/mol) |
| --- | --- |
| CN(C)/C(Cc1ccc(Cl)cc1)=N/O | 58.7 |
| N=C(Cc1ccc(Cl)cc1)OCCN | 25.4 |
| O=C(NCCl)NCCc1ccccc1 | 0.0 |

**C8H16BrClSi (±0.2 kcal/mol)**

| isomer | relative enthalpy (kcal/mol) |
| --- | --- |
| C[Si](C)(C)[C@@]1(Br)CCC[C@@H]1Cl | 0.9 |
| C[Si](C)(C)[C@@]1(Br)CCC[C@H]1Cl | 0.0 |

**C4H6O2 (±0.3 kcal/mol)**

| isomer | relative enthalpy (kcal/mol) |
| --- | --- |
| CO[C@@H]1CC1=O | 46.0 |
| C1O[C@H]2OC[C@@H]12 | 40.0 |
| O=C1C[C@@H]1CO | 32.8 |
| O=C1CC[C@@H]1O | 11.4 |
| CCC(=O)C=O | 0.0 |

**C13H18NOP (±0.3 kcal/mol)**

| isomer | relative enthalpy (kcal/mol) |
| --- | --- |
| C=C[C@@H](N/C=C/Oc1ccccc1)P(C)C | 2.1 |
| C=C[C@@H](N/C=C\Oc1ccccc1)P(C)C | 0.0 |